Isomers of C6H9NO2 (calculated, isolated molecules, 298.15 K, ±0.8 kJ/mol)

isomer: enthalpy above the lowest of these (kJ/mol)
O=[N+]([O-])[C@@H]1CC[C@@H]2C[C@@H]21: 0
O=[N+]([O-])[C@@H]1CC[C@H]2C[C@H]21: 0